Computed acidities of O=[N+]([O-])CC(F)(F)F (isolated molecules, 298.15 K, ±1.9 kJ/mol)

ion formed,atom,deprotonation enthalpy (kJ/mol)
O=[N+]([O-])[CH-]C(F)(F)F,C,1413